Molecules relaxed and distorted, calculated positions (bohr). Atoms in the order of the SMILES, hydrogens last

C=C[C@@H](CF)C[C@H](C=C)C(F)(F)F:

0.0657 hartree higher:
atom x y z
C1 2.534 -2.636 5.361
C2 0.295 -2.582 3.970
C3 0.326 -1.734 1.258
C4 -0.531 -3.939 -0.246
F5 -0.505 -3.567 -2.732
C6 -1.241 0.534 0.801
C7 -1.103 1.703 -1.810
C8 1.589 2.710 -2.230
C9 2.927 1.797 -4.041
C10 -3.111 4.118 -1.891
F11 -5.405 3.125 -1.363
F12 -2.937 5.084 -4.289
F13 -2.557 5.802 -0.240
H14 2.489 -3.214 7.312
H15 4.212 -2.415 4.606
H16 -1.501 -2.714 4.904
H17 2.336 -1.479 0.553
H18 -2.515 -4.477 0.207
H19 0.597 -5.717 0.165
H20 -0.648 1.989 2.463
H21 -3.353 0.110 1.234
H22 -1.593 0.497 -3.319
H23 2.162 4.309 -1.107
H24 2.281 0.498 -5.222
H25 4.940 2.463 -4.397

Relaxed:
atom x y z
C1 2.472 -2.740 5.372
C2 0.388 -2.499 3.985
C3 0.361 -1.776 1.239
C4 -0.578 -4.045 -0.246
F5 -0.454 -3.614 -2.838
C6 -1.280 0.584 0.887
C7 -1.097 1.818 -1.732
C8 1.521 2.770 -2.268
C9 2.996 1.835 -4.076
C10 -2.972 3.973 -1.900
F11 -5.343 3.183 -1.480
F12 -2.950 5.060 -4.178
F13 -2.491 5.793 -0.200
H14 2.381 -3.260 7.344
H15 4.325 -2.414 4.569
H16 -1.442 -2.829 4.854
H17 2.294 -1.373 0.639
H18 -2.544 -4.469 0.213
H19 0.587 -5.693 0.153
H20 -0.718 1.975 2.302
H21 -3.248 0.095 1.275
H22 -1.653 0.481 -3.192
H23 2.209 4.270 -1.052
H24 2.350 0.323 -5.292
H25 4.882 2.556 -4.378

CC#C[C@@H]1CC[C@@H]1OC(F)(F)F:

Relaxed:
atom x y z
C1 -5.135 -4.216 -0.008
C2 -3.328 -2.231 -0.645
C3 -1.844 -0.575 -1.149
C4 -0.026 1.401 -1.726
C5 2.026 0.554 -3.657
C6 3.722 -0.228 -1.412
C7 2.169 1.561 0.220
O8 1.761 0.689 2.733
C9 0.797 2.401 4.321
F10 0.327 1.285 6.502
F11 -1.346 3.432 3.469
F12 2.389 4.324 4.752
H13 -5.909 -5.075 -1.708
H14 -4.227 -5.689 1.105
H15 -6.694 -3.450 1.092
H16 -0.986 3.177 -2.113
H17 1.470 -0.914 -4.978
H18 2.791 2.164 -4.681
H19 3.344 -2.170 -0.856
H20 5.745 0.095 -1.526
H21 2.958 3.462 0.261

0.2877 hartree higher:
atom x y z
C1 -5.382 -4.115 0.199
C2 -3.097 -2.292 -0.573
C3 -1.927 -0.698 -1.041
C4 0.025 1.249 -1.620
C5 1.929 0.416 -3.718
C6 3.292 -0.216 -1.213
C7 2.142 1.568 0.107
O8 1.627 0.683 2.759
C9 0.840 2.274 4.461
F10 0.455 1.130 6.613
F11 -1.475 3.687 3.346
F12 2.271 4.361 4.724
H13 -6.135 -5.163 -1.820
H14 -4.170 -5.885 0.958
H15 -6.546 -3.648 1.213
H16 -0.851 3.203 -2.294
H17 1.376 -0.804 -4.872
H18 2.811 2.232 -4.917
H19 3.478 -2.230 -0.754
H20 5.790 0.142 -1.542
H21 2.982 3.604 0.188

NCC(=O)NCC(=O)O:

0.1191 hartree higher:
atom x y z
N1 2.519 -4.233 1.450
C2 1.525 -3.237 -0.889
C3 -0.279 -1.008 -1.191
O4 -1.600 -0.417 -2.948
N5 -0.311 0.155 1.225
C6 -1.931 2.343 1.528
C7 -1.219 4.946 -0.099
O8 -0.881 6.650 0.976
O9 -0.913 4.585 -2.459
H10 4.354 -4.754 1.209
H11 1.371 -5.093 2.178
H12 2.942 -2.766 -2.278
H13 0.493 -4.796 -1.965
H14 0.835 -0.312 2.449
H15 -1.776 2.927 3.647
H16 -4.034 1.705 0.868
H17 -1.506 2.917 -2.867

Relaxed:
atom x y z
N1 2.501 -3.927 1.317
C2 1.472 -3.299 -1.161
C3 -0.286 -1.043 -1.081
O4 -1.592 -0.475 -2.923
N5 -0.269 0.294 1.065
C6 -1.924 2.440 1.466
C7 -1.114 4.813 0.038
O8 -0.700 6.780 1.092
O9 -0.944 4.558 -2.463
H10 4.239 -4.696 1.161
H11 1.402 -5.204 2.213
H12 3.009 -2.774 -2.426
H13 0.436 -4.826 -2.081
H14 0.945 -0.294 2.411
H15 -1.950 2.894 3.464
H16 -3.828 1.931 0.855
H17 -1.397 2.827 -2.948

CC#C[C@H]1CC[C@@H](Oc2ccccc2)CC1:

Relaxed:
atom x y z
C1 5.689 0.878 -4.158
C2 5.059 -0.359 -1.772
C3 4.524 -1.378 0.198
C4 3.728 -2.563 2.574
C5 2.735 -0.577 4.440
C6 0.323 0.667 3.462
C7 -1.697 -1.311 2.942
O8 -4.056 -0.210 2.150
C9 -4.035 1.145 -0.069
C10 -3.614 3.741 -0.015
C11 -3.703 5.127 -2.245
C12 -4.223 3.936 -4.529
C13 -4.678 1.348 -4.569
C14 -4.591 -0.050 -2.345
C15 -0.754 -3.312 1.108
C16 1.659 -4.542 2.096
H17 6.912 -0.315 -5.302
H18 6.658 2.660 -3.824
H19 3.980 1.269 -5.236
H20 5.364 -3.503 3.411
H21 4.177 0.850 4.781
H22 2.357 -1.519 6.240
H23 -0.390 2.030 4.834
H24 0.750 1.685 1.722
H25 -2.202 -2.229 4.723
H26 -3.244 4.649 1.776
H27 -3.373 7.143 -2.193
H28 -4.298 5.019 -6.258
H29 -5.116 0.411 -6.332
H30 -4.966 -2.056 -2.349
H31 -0.365 -2.437 -0.720
H32 -2.223 -4.731 0.828
H33 2.334 -5.954 0.758
H34 1.274 -5.512 3.879

0.2528 hartree higher:
atom x y z
C1 5.648 0.738 -4.060
C2 5.080 -0.413 -1.754
C3 4.579 -1.346 0.261
C4 3.624 -2.477 2.456
C5 2.629 -0.793 4.522
C6 0.611 0.805 3.599
C7 -1.686 -1.235 2.779
O8 -4.103 0.071 2.041
C9 -3.871 0.928 -0.137
C10 -3.612 3.679 -0.101
C11 -3.758 5.074 -2.158
C12 -4.147 3.997 -4.557
C13 -4.607 1.396 -4.521
C14 -4.875 0.125 -2.430
C15 -0.848 -3.189 1.246
C16 1.504 -4.358 1.851
H17 6.886 -0.511 -5.350
H18 6.598 2.687 -3.817
H19 4.108 1.085 -4.980
H20 5.285 -3.452 3.328
H21 4.271 0.858 4.581
H22 2.516 -1.499 6.423
H23 -0.566 2.306 4.798
H24 0.807 1.535 1.740
H25 -2.146 -2.073 4.728
H26 -3.088 4.595 1.955
H27 -3.522 7.216 -2.437
H28 -4.274 4.880 -6.087
H29 -5.312 0.427 -6.245
H30 -4.996 -2.300 -2.690
H31 -0.427 -2.232 -0.969
H32 -2.445 -4.703 0.802
H33 2.235 -6.024 0.534
H34 1.093 -5.623 3.844

NC(=O)C(=S)CC=O:

Relaxed:
atom x y z
N1 0.424 -1.854 -4.058
C2 1.101 -0.673 -1.914
O3 2.824 0.846 -1.749
C4 -0.418 -1.343 0.432
S5 -2.476 -3.602 0.510
C6 0.168 0.318 2.641
C7 -0.907 2.945 2.282
O8 -2.331 3.523 0.604
H9 1.359 -1.443 -5.652
H10 -1.013 -3.093 -4.050
H11 2.208 0.514 2.864
H12 -0.623 -0.468 4.372
H13 -0.314 4.333 3.719

0.3612 hartree higher:
atom x y z
N1 0.541 -1.594 -4.172
C2 1.273 -0.866 -1.947
O3 2.781 1.019 -2.080
C4 -0.644 -1.394 0.630
S5 -2.254 -3.244 0.400
C6 -0.033 0.281 2.332
C7 -0.853 2.822 2.024
O8 -2.350 3.797 0.897
H9 1.336 -1.451 -5.341
H10 -0.830 -3.211 -4.104
H11 2.125 0.505 2.726
H12 -1.134 -0.516 4.273
H13 -0.567 4.214 3.726

C=C[C@@H](OC/C=C/B(O)O)c1ccccc1:

Relaxed:
atom x y z
C1 -1.172 -1.741 4.654
C2 -0.956 -2.772 2.369
C3 -0.499 -1.266 0.006
O4 1.776 -2.032 -1.194
C5 3.977 -1.399 0.200
C6 4.369 1.399 0.377
C7 4.905 2.638 2.516
B8 5.364 5.544 2.580
O9 6.004 6.826 4.734
O10 5.107 6.896 0.409
C11 -2.646 -1.601 -1.849
C12 -5.046 -0.731 -1.187
C13 -7.068 -1.014 -2.832
C14 -6.714 -2.186 -5.161
C15 -4.332 -3.059 -5.825
C16 -2.299 -2.770 -4.177
H17 -1.536 -2.877 6.312
H18 -1.006 0.282 4.912
H19 -1.116 -4.800 2.108
H20 -0.373 0.738 0.520
H21 3.923 -2.230 2.092
H22 5.528 -2.261 -0.847
H23 4.212 2.439 -1.385
H24 5.018 1.527 4.244
H25 6.163 5.757 6.183
H26 5.429 8.661 0.673
H27 -5.325 0.168 0.630
H28 -8.916 -0.322 -2.301
H29 -8.289 -2.411 -6.444
H30 -4.043 -3.967 -7.632
H31 -0.441 -3.435 -4.694

0.3526 hartree higher:
atom x y z
C1 -1.283 -1.704 4.814
C2 -0.897 -2.812 2.397
C3 -0.556 -1.132 0.077
O4 1.619 -2.028 -1.317
C5 3.885 -1.197 0.242
C6 4.455 1.354 0.615
C7 5.066 2.582 2.716
B8 5.315 5.415 2.437
O9 5.794 6.763 4.860
O10 5.127 6.982 0.062
C11 -2.704 -1.469 -1.617
C12 -5.203 -0.840 -1.040
C13 -6.860 -1.008 -2.708
C14 -6.901 -2.084 -5.238
C15 -4.562 -2.873 -5.636
C16 -2.090 -2.929 -4.317
H17 -1.584 -2.979 6.270
H18 -0.948 0.316 4.959
H19 -0.836 -4.951 2.244
H20 -0.544 0.871 0.646
H21 4.134 -2.397 2.044
H22 5.346 -2.049 -0.651
H23 4.359 2.290 -1.121
H24 4.877 1.508 4.267
H25 6.379 5.672 6.051
H26 5.138 8.763 0.787
H27 -5.375 0.242 0.696
H28 -9.128 -0.430 -2.305
H29 -7.996 -2.304 -6.197
H30 -3.885 -3.775 -7.713
H31 -0.085 -3.153 -4.575